# Calculated electron affinities of radicals (isolated molecules, 298.15 K, machine-learned potential, ±0.6 kcal/mol)

radical: anion | electron affinity (kcal/mol)
[CH2]S(=O)(=O)c1nc(S)cc2nccc(C)c12: [CH2-]S(=O)(=O)c1nc(S)cc2nccc(C)c12 | 61.2
Cc1ccnc2cc([S])nc(S(C)(=O)=O)c12: Cc1ccnc2cc([S-])nc(S(C)(=O)=O)c12 | 73.1